## Isomers of C5H7N3O2, calculated (isolated molecules, 298.15 K, ±0.5 kcal/mol)

isomer	relative enthalpy (kcal/mol)
CNc1cnoc1/C=N/O	88.9
N[C@@H](c1cc[nH]c1)[N+](=O)[O-]	73.8
CNc1nonc1C(C)=O	64.0
OCn1cncc1/C=N/O	50.9
CN(C=O)c1nocc1N	46.4
CCOc1nncnc1O	36.5
CC(=O)Nc1cnoc1N	31.4
COc1nncn1C(C)=O	30.1
COc1n[nH]c(C(C)=O)n1	23.4
O=C(O)CCc1c[nH]nn1	18.0
NC(=O)[C@@H](O)c1cc[nH]n1	8.8
C[C@@H](C(=O)O)c1ncn[nH]1	0.0